# Ladder of single atoms of Cl and Na, Na9Cl7, calculated

Start (Å):
Cl -0.06 2.61 -0.07
Na 0.15 5.25 -0.01
Cl -0.01 7.92 -0.04
Cl -0.03 10.30 0.07
Na -0.06 13.08 -0.08
Na -0.00 15.57 0.09
Na 5.46 -0.03 0.06
Na 5.61 2.64 0.02
Na 5.43 5.23 0.02
Cl 5.50 7.85 -0.04
Na 5.44 10.42 0.05
Cl 5.47 13.12 0.03
Cl 5.50 15.76 0.03
Cl 2.75 3.00 -0.04
Na 2.82 8.34 0.03
Na 2.72 13.28 -0.04

Relaxed: Na9Cl7
Energy released: 342 kcal/mol, ±2%

Relaxed positions (Å):
Cl (0.96, 1.54, -0.07); Na (1.74, 4.01, -0.07); Cl (1.96, 6.59, -0.06); Cl (2.86, 11.66, 0.05); Na (0.65, 13.07, 0.06); Na (-0.86, 15.96, 0.18); Na (1.04, -1.08, -0.09); Na (3.57, 1.05, -0.10); Na (4.59, 6.08, -0.07); Cl (5.32, 8.56, -0.02); Na (5.64, 11.12, 0.03); Cl (6.40, 13.51, 0.10); Cl (1.71, 15.47, 0.12); Cl (4.36, 3.50, -0.10); Na (2.75, 9.04, 0.00); Na (4.00, 14.26, 0.12)


# Ladder of single atoms of H and Li, H10Li6

Start (Å):
H (-0.11, 1.29, -0.01); H (-0.01, 2.81, 0.04); H (0.03, 4.26, 0.04); Li (0.06, 5.55, 0.10); H (0.08, 7.01, 0.08); H (0.06, 8.47, 0.05); H (3.00, -0.00, 0.02); H (2.84, 1.26, 0.03); H (2.94, 2.82, -0.05); H (2.97, 4.28, 0.06); Li (2.94, 5.53, -0.02); Li (3.03, 7.07, -0.03); Li (2.97, 8.43, -0.09); Li (1.44, 1.58, -0.07); Li (1.48, 4.34, 0.05); H (1.48, 7.20, 0.08)

Relaxed: H4Li6 and 3 H2 (hydrogen)
Energy released: 19.1 eV, ±2%

Relaxed positions (Å):
H (0.16, -0.77, 0.60); H (-0.11, -0.14, 0.30); H (1.32, 5.82, -0.26); Li (1.98, 7.44, -0.14); H (-1.58, 8.31, 0.68); H (-1.48, 7.59, 0.55); H (2.57, 0.10, -0.47); H (3.19, 0.48, -0.34); H (0.23, 2.50, -0.60); H (2.73, 3.46, 0.09); Li (3.02, 5.17, 0.21); Li (4.34, 8.39, 0.33); Li (2.56, 10.51, -0.45); Li (1.82, 2.03, -0.16); Li (0.72, 4.18, -0.46); H (3.70, 6.80, 0.39)

Heated to 2200 K, 1.5 ps at each temperature: H3Li4, HLi2 and 3 H2 (hydrogen)


# Snake of single atoms of C and F, C6F6

Start (Å):
F (0.08, 0.06, 0.08); C (0.75, 1.22, 0.01); F (1.79, 1.76, -0.01); C (2.75, 0.96, -0.06); F (3.33, -0.24, -0.06); C (4.15, -1.14, 0.10); F (5.20, -1.70, -0.04); C (6.06, -0.76, 0.04); F (6.76, 0.46, 0.09); C (7.43, 1.38, 0.13); F (8.67, 1.61, -0.01); C (9.56, 0.55, -0.02)

Relaxed: C2F2, 2 CF2 and 2 C
Energy released: 36.4 eV, ±2%

Relaxed positions (Å):
F (-0.98, 1.03, -0.11); C (-0.93, 2.32, -0.19); F (0.34, 2.61, -0.19); C (2.40, 0.72, -0.29); F (3.79, -1.80, -0.35); C (4.98, -2.34, -0.20); F (5.06, -3.57, -0.64); C (6.01, -1.68, 0.36); F (7.64, 1.30, 0.50); C (7.96, 2.55, 0.59); F (9.25, 2.57, 0.40); C (11.02, 0.45, 0.36)

Heated to 2200 K, 1.5 ps at each temperature: 2 C2F2, CF2 (difluorocarbene) and C


# Wheel of single atoms of Be and O, Be13O14

Start (Å):
O (4.42, -0.06, -0.09); Be (3.98, 1.52, -0.15); O (3.25, 2.67, 0.04); Be (2.19, 3.68, 0.03); O (0.70, 4.11, 0.03); Be (-0.72, 4.16, 0.11); O (-2.15, 3.77, 0.07); Be (-3.26, 2.62, 0.02); O (-3.97, 1.38, 0.05); Be (-4.35, 0.01, 0.02); O (-4.04, -1.40, -0.02); Be (-3.25, -2.65, -0.03); O (-2.16, -3.71, -0.04); Be (-0.71, -4.21, -0.05); O (0.75, -4.19, 0.06); Be (2.03, -3.65, 0.02); O (3.26, -2.67, 0.10); Be (3.98, -1.42, -0.02); O (-2.96, 0.04, -0.12); Be (-1.38, 0.06, -0.04); O (0.02, 0.13, 0.06); Be (1.36, 0.10, -0.04); O (2.84, 0.01, 0.06); Be (-0.01, -2.96, -0.05); O (-0.03, -1.52, -0.06); Be (0.02, 1.50, 0.01); O (-0.04, 2.88, 0.02)

Relaxed: Be13O14
Energy released: 830 kcal/mol, ±2%